# Calculated conformers (isolated molecules, atoms numbered as in the SMILES, hydrogens last, ±0.1 kcal/mol)

## [N-]=[N+]=NC(=O)/C=C\CF

conformer: shape, energy above the lowest (kcal/mol)
1: N2-N3-C4-O5 0°; N3-C4-C6-C7 180°; C6-C7-C8-F9 180°, 0.00
2: N2-N3-C4-O5 0°; N3-C4-C6-C7 0°; C6-C7-C8-F9 -180°, 2.16
3: N2-N3-C4-O5 4°; N3-C4-C6-C7 24°; C6-C7-C8-F9 62°, 5.34

## [N-]=[N+]=NC(=O)/C=C\Cc1ccccc1

1: N2-N3-C4-O5 1°; N3-C4-C6-C7 171°; C6-C7-C8-C9 106°; C7-C8-C9-C10 97°, 0.00
2: N2-N3-C4-O5 0°; N3-C4-C6-C7 -170°; C6-C7-C8-C9 -106°; C7-C8-C9-C10 -90°, 0.01
3: N2-N3-C4-O5 0°; N3-C4-C6-C7 173°; C6-C7-C8-C9 103°; C7-C8-C9-C10 86°, 0.04

## [N-]=[N+]=N/C=C\CC1CC1

1: N2-N3-C4-C5 180°; C4-C5-C6-C7 126°; C5-C6-C7-C8 153°, 0.00
2: N2-N3-C4-C5 -179°; C4-C5-C6-C7 111°; C5-C6-C7-C8 -82°, 0.01
3: N2-N3-C4-C5 180°; C4-C5-C6-C7 102°; C5-C6-C7-C8 31°, 0.71

## [SiH3]/C=C/CS

1: C2-C3-C4-S5 117°; C3-C4-S5-H13 -57°, 0.00
2: C2-C3-C4-S5 2°; C3-C4-S5-H13 65°, 0.86
3: C2-C3-C4-S5 114°; C3-C4-S5-H13 65°, 1.09
4: C2-C3-C4-S5 113°; C3-C4-S5-H13 163°, 1.32
5: C2-C3-C4-S5 0°; C3-C4-S5-H13 180°, 1.80

## [SiH3]/C=C\CS

1: C2-C3-C4-S5 118°; C3-C4-S5-H13 -59°, 0.00
2: C2-C3-C4-S5 113°; C3-C4-S5-H13 62°, 1.05

## [SiH3]C/C=C/CCl

1: Si1-C2-C3-C4 -108°; C3-C4-C5-Cl6 117°, 0.00
2: Si1-C2-C3-C4 107°; C3-C4-C5-Cl6 115°, 0.01
3: Si1-C2-C3-C4 107°; C3-C4-C5-Cl6 2°, 0.92
4: Si1-C2-C3-C4 2°; C3-C4-C5-Cl6 118°, 1.49
5: Si1-C2-C3-C4 0°; C3-C4-C5-Cl6 0°, 2.31